Electron affinities of radicals (computed, gas phase, 298.15 K, ±0.02 eV)

| radical | anion | electron affinity (eV) |
| --- | --- | --- |
| C[C](C=O)CCC(C)C | C[C-](C=O)CCC(C)C | 1.573 |
| NC(=O)[CH]OCB(O)O | NC(=O)[CH-]OCB(O)O | 1.625 |
| CSCNC(=O)[CH]NC(C)=O | CSCNC(=O)[CH-]NC(C)=O | 1.653 |
| [CH2]C(=O)NCNC(=O)CCN | [CH2-]C(=O)NCNC(=O)CCN | 2.007 |
| CC(=O)NCNC(=O)[CH]CN | CC(=O)NCNC(=O)[CH-]CN | 2.008 |
| [CH2]C(=O)NCC(=O)NCSC | [CH2-]C(=O)NCC(=O)NCSC | 2.273 |
| N#C[C](CF)CCF | N#C[C-](CF)CCF | 2.308 |
| [C]#CC=C(C)CC=C | [C-]#CC=C(C)CC=C | 2.991 |
| CC(=O)[N]CNC(=O)CCN | CC(=O)[N-]CNC(=O)CCN | 3.092 |
| CC(=O)NC[N]C(=O)CCN | CC(=O)NC[N-]C(=O)CCN | 3.211 |
| CSC[N]C(=O)CNC(C)=O | CSC[N-]C(=O)CNC(C)=O | 3.369 |
| CSCNC(=O)C[N]C(C)=O | CSCNC(=O)C[N-]C(C)=O | 3.413 |
| [NH]C(=O)COCB(O)O | [NH-]C(=O)COCB(O)O | 3.586 |
| NC(=O)COCB([O])O | NC(=O)COCB([O-])O | 3.866 |